Computed bond strengths of CCc1cccc(OCC(C)=O)c1 (isolated molecules, 298.15 K, machine-learned potential, ±2 kJ/mol)

bond: radicals formed; bond dissociation enthalpy (kJ/mol)
C-H: CCc1[c]ccc(OCC(C)=O)c1 + [H]; 476
C-H: CCc1cc[c]c(OCC(C)=O)c1 + [H]; 474
C-H: CCc1c[c]cc(OCC(C)=O)c1 + [H]; 471
C-H: CCc1[c]c(OCC(C)=O)ccc1 + [H]; 470
C-C: [CH2]C + CC(=O)COc1c[c]ccc1; 429
C-H: [CH2]Cc1cccc(OCC(C)=O)c1 + [H]; 426
C-O: CCc1c[c]ccc1 + CC(=O)C[O]; 424
C-H: [CH2]C(=O)COc1cccc(CC)c1 + [H]; 402
C-H: C[CH]c1cccc(OCC(C)=O)c1 + [H]; 366
C-C: CCc1cccc(OC[C]=O)c1 + [CH3]; 362
C-H: CCc1cccc(O[CH]C(C)=O)c1 + [H]; 362
C-C: [CH2]Oc1cccc(CC)c1 + C[C]=O; 337
C-C: [CH3] + [CH2]c1cccc(OCC(C)=O)c1; 325
C-O: CCc1cccc([O])c1 + [CH2]C(C)=O; 250